Geometry, computed (gas phase, Å, at the energy minimum)

30
C14H11NO4
C -0.5871 -1.0027 -0.8178
C 1.6450 -0.2194 -0.1478
C -2.5494 0.0419 0.1042
O -4.0364 -1.2901 -1.7017
C 2.2118 -1.0927 -1.0493
H -3.0223 2.6362 1.2791
H -4.4364 1.1362 -0.1221
O -2.6038 -2.9152 -1.7016
O 2.3203 1.0381 1.7949
C 0.0451 -1.8915 -1.7229
H -3.0396 1.4360 2.5868
H -0.5606 -2.5467 -2.3252
H 4.9100 0.9518 1.8172
C 1.4093 -1.9293 -1.8373
C 2.5650 0.5969 0.6976
N -2.9400 -1.7682 -1.4392
H 4.3382 2.4810 1.1320
C 0.2230 -0.1313 -0.0098
H 3.2859 -1.1323 -1.1396
H -4.4630 -0.0581 1.1865
C -3.8346 0.6353 0.6316
C -2.9335 1.5778 1.5136
C -0.3796 0.8208 0.8713
C 4.7103 1.4884 0.8935
H 1.8706 -2.6108 -2.5371
H 0.2452 1.4442 1.4883
H 5.6035 1.5494 0.2829
C -1.7391 0.8787 0.8870
O 3.7550 0.7755 0.1004
C -2.0129 -0.9002 -0.7156

Structure: COC(=O)c1cccc2c([N+](=O)[O-])c3c(cc12)CC3

29
C10H7N7O5
N -0.2287 0.6961 -0.4333
N -2.3154 3.9646 0.8840
O -2.2002 -2.2634 -4.0392
C -1.4749 3.1263 0.3490
N -1.6725 -1.8440 -3.0278
H -3.5803 1.1718 1.8900
C -1.8222 1.7773 0.6549
H 3.9859 -0.7416 3.5063
O -2.1167 -1.8897 -1.8888
O 0.1172 -1.0671 -4.3733
C 0.4697 -0.7329 -2.2237
N 1.5416 -0.2510 -2.9423
C 1.7783 -1.0588 3.3724
N 1.7227 -0.6852 -0.2067
H 2.3781 -0.0475 -0.6369
C 3.0500 -0.8211 2.9879
C 0.9705 -1.0152 2.1829
O 3.1074 -0.6403 1.6275
N 1.3748 -0.4270 -4.1746
C 1.8425 -0.7642 1.1728
H -0.0946 -1.1327 2.1020
H -0.2172 -1.4134 -0.3208
C -0.3809 -1.2186 -3.1584
O -3.2577 3.1788 1.5686
C -2.9404 1.8953 1.4171
H 1.4417 -1.2364 4.3779
N -1.2273 0.5610 0.3044
C 0.3972 -0.6160 -0.7386
H -0.6486 3.4948 -0.2332

Structure: O=[N+]([O-])c1onnc1[C@H](/N=N/c1cnoc1)Nc1ccco1

53
C19H29N3OS
C 2.1331 3.6146 -4.1285
H -1.5328 2.8668 -2.6989
H 1.0909 -2.2887 4.4654
H 0.0464 0.5021 3.8124
H -1.4350 -2.1511 4.1317
C 1.0674 4.5684 -4.1219
N -1.2623 -0.3117 -0.0813
C 0.2252 1.5674 -0.7550
H -1.2513 -5.3207 1.6402
H 3.0696 1.6775 -4.1275
H -0.3752 -3.7910 3.1528
N 1.5594 1.5841 -2.8113
H -0.2306 -0.3706 5.3059
C 3.1230 4.2996 -4.7656
H -2.1462 -0.7616 -0.2981
C 1.1810 -1.3195 3.9666
C -1.1466 -1.4529 2.1197
H 4.1312 4.0361 -5.0348
S -2.6122 -2.4752 1.6556
H 1.0662 -4.1164 2.2175
C -0.0744 -0.4993 4.2340
H -2.1987 -0.6127 3.7993
H -1.9100 1.6740 -0.4360
C 2.2533 2.2279 -3.6641
H -0.1285 -4.8807 0.3621
C -0.8516 2.0357 -2.9002
H -0.6847 1.9866 -3.9755
C 0.0645 -3.6866 2.1598
H -0.8402 -0.1080 -2.6471
C 0.4618 2.2515 -2.1196
C -0.7748 -4.4750 1.1442
H 2.2556 -2.1223 2.2685
N 1.4045 5.6950 -4.6873
H 2.0593 -0.8278 4.3873
O 2.7282 5.5296 -5.0949
H -2.0852 0.4442 1.7301
C -1.2897 -1.1943 3.6270
C 0.1654 -2.2037 1.7950
C -1.4192 0.7524 -2.3065
H 0.3340 2.2707 0.0696
H 0.0631 4.4668 -3.7481
H -0.3297 0.4664 1.5914
H -1.4168 -3.0229 -0.3393
C -1.1778 0.9408 -0.8143
C 1.3652 -1.5225 2.4675
H -2.6493 -4.2108 0.0696
H 0.3187 -2.1260 0.7162
H -2.4685 0.5890 -2.5518
C -1.2178 -0.1240 1.3597
H 1.5406 -0.5498 2.0001
H 0.6800 3.3137 -1.9880
C -1.8393 -3.6072 0.4763
H 0.9604 0.7720 -0.6298

Structure: C(=N/[C@H]1CC[C@@H](NC[C@]23CCCC[C@H]2CCCS3)C1)/c1cnoc1

13
CH6BBrO3Si
H 2.3354 2.3569 -0.2701
O 0.5356 0.6785 0.0517
O -0.5978 -0.6081 2.1798
H 0.6441 2.1577 -2.0299
H -0.0257 -1.0315 -1.0006
H -1.2491 0.2284 -0.9241
C -0.4695 -0.2757 -0.3469
H -2.3361 -2.2281 1.6563
H 0.0919 0.0572 2.0930
O -2.0471 -1.8744 0.8129
Si 1.4631 1.4598 -1.0286
Br 2.7199 0.0281 -2.1473
B -1.0649 -0.9487 0.9537

Structure: OB(O)CO[SiH2]Br

22
C8H10O2S2
H 2.3924 -1.7924 1.8194
H -0.4489 -3.4247 -1.0369
C -0.6026 0.2051 -0.3880
S 0.1571 -1.8401 1.2864
O -0.3359 -1.0819 2.3989
C -1.2626 2.4474 0.2183
H -1.8843 3.1097 0.8031
H 2.1577 -1.8236 0.0479
H 1.9059 -0.2961 0.9668
C -1.3987 1.0733 0.3597
H -2.1117 0.6672 1.0634
C 1.8318 -1.3790 0.9841
C 0.4648 2.1090 -1.4205
H 0.9530 0.0708 -1.8673
H 1.1873 2.5069 -2.1185
C 0.3311 0.7318 -1.2790
O 0.0778 -3.2735 1.3125
C -0.7565 -1.2773 -0.1744
S -0.3196 -2.2378 -1.6421
C -0.3299 2.9688 -0.6725
H -0.2259 4.0386 -0.7843
H -1.7823 -1.5021 0.1230

Structure: CS(=O)(=O)[C@H](S)c1ccccc1